# Calculated conformers (isolated molecules, atoms numbered as in the SMILES, hydrogens last, ±0.004 eV)

## CC[C@@H]1C=CCC[C@H]1c1ccccc1

conformer: shape | ΔE (eV)
1: C1-C2-C3-C4 64°; C7-C8-C9-C10 -120° | 0.000
2: C1-C2-C3-C4 -164°; C7-C8-C9-C10 93° | 0.057
3: C1-C2-C3-C4 -56°; C7-C8-C9-C10 -81° | 0.059
4: C1-C2-C3-C4 67°; C7-C8-C9-C10 89° | 0.091

## CC[C@@H]1C=CCC[C@@H]1c1ccco1

1: C1-C2-C3-C4 -58°; C7-C8-C9-C10 -6° | 0.000
2: C1-C2-C3-C4 -178°; C7-C8-C9-C10 -77° | 0.022
3: C1-C2-C3-C4 -150°; C7-C8-C9-C10 -15° | 0.031
4: C1-C2-C3-C4 -70°; C7-C8-C9-C10 -75° | 0.059
5: C1-C2-C3-C4 61°; C7-C8-C9-C10 141° | 0.084

## CC[C@@H]1C=CCC[C@@H]1c1cccs1

1: C1-C2-C3-C4 -177°; C7-C8-C9-C10 -80° | 0.000
2: C1-C2-C3-C4 -57°; C7-C8-C9-C10 -15° | 0.001
3: C1-C2-C3-C4 -70°; C7-C8-C9-C10 -75° | 0.036
4: C1-C2-C3-C4 -144°; C7-C8-C9-C10 -28° | 0.044

## CC[C@@H]1C=CCC[C@H]1c1cccs1

1: C1-C2-C3-C4 63°; C7-C8-C9-C10 -118° | 0.000
2: C1-C2-C3-C4 64°; C7-C8-C9-C10 63° | 0.022
3: C1-C2-C3-C4 -161°; C7-C8-C9-C10 101° | 0.055
4: C1-C2-C3-C4 -55°; C7-C8-C9-C10 104° | 0.057
5: C1-C2-C3-C4 -166°; C7-C8-C9-C10 -104° | 0.061